# Tautomeric equilibria (calculated, gas phase, 298.15 K, from a machine-learned potential, ±0.4 kcal/mol)

tautomer A	tautomer B	ΔH (A to B) (kcal/mol)	ΔG (A to B) (kcal/mol)	B at equilibrium (%)
CN(C)CCCC=CO	CN(C)CCCCC=O	-2.4	-3.1	>99
COC(O)=CCCCF	COC(=O)CCCCF	-25.7	-25.7	>99
COCCCCC(=N)O	COCCCCC(N)=O	-11.5	-12.4	>99
COCCCC=C(N)O	COCCCCC(N)=O	-21.8	-23.2	>99
CSCCCC=C(N)O	CSCCCCC(N)=O	-23.1	-23.9	>99
CSCCCCC(=N)O	CSCCCCC(N)=O	-12.2	-12.6	>99
CSCCCC=CO	CSCCCCC=O	-9.0	-8.7	>99
NC(O)=CCCCBr	NC(=O)CCCCBr	-22.5	-23.4	>99
N=C(O)CCCCBr	NC(=O)CCCCBr	-11.9	-12.3	>99
NC(O)=CCCCC=O	NC(=O)CCCCC=O	-21.3	-21.5	>99
N=C(O)CCCC=CO	NC(=O)CCCCC=O	-18.6	-19.3	>99
N=C(O)CCCCC=O	NC(=O)CCCCC=O	-13.3	-12.3	>99
NC(=O)CCCC=CO	NC(=O)CCCCC=O	-8.0	-7.9	>99
N=C(O)CCCCS	NC(=O)CCCCS	-12.6	-11.8	>99
NC(O)=CCCCS	NC(=O)CCCCS	-23.9	-23.4	>99